# Bond dissociation enthalpy by substituent, computed (gas phase, 298.15 K, from a machine-learned potential, ±2 kJ/mol)

substituent: molecule | product | bond dissociation enthalpy (kJ/mol)
H: C#CC(C)(O)OC | C#C[C](O)OC + [CH3] | 332
acetamido: C#CC(O)(CNC(C)=O)OC | C#C[C](O)OC + [CH2]NC(C)=O | 318
carboxymethyl: C#CC(O)(CCC(=O)O)OC | C#C[C](O)OC + [CH2]CC(=O)O | 330
difluoromethyl: C#CC(O)(CC(F)F)OC | C#C[C](O)OC + [CH2]C(F)F | 333
methylthio: C#CC(O)(CSC)OC | C#C[C](O)OC + [CH2]SC | 307
nitro: C#CC(O)(C[N+](=O)[O-])OC | C#C[C](O)OC + [CH2][N+](=O)[O-] | 329

cyano: N#CCC(=O)OCCO | N#CCC([O])=O + [CH2]CO | 389
methylthio: CSCC(=O)OCCO | CSCC([O])=O + [CH2]CO | 367
methyl: CCC(=O)OCCO | CCC([O])=O + [CH2]CO | 378
trifluoromethoxy: O=C(COC(F)(F)F)OCCO | [O]C(=O)COC(F)(F)F + [CH2]CO | 388
methoxycarbonyl: COC(=O)CC(=O)OCCO | COC(=O)CC([O])=O + [CH2]CO | 394
hydroxy: O=C(CO)OCCO | [O]C(=O)CO + [CH2]CO | 390
carbamoyl: NC(=O)CC(=O)OCCO | NC(=O)CC([O])=O + [CH2]CO | 389
isopropyl: CC(C)CC(=O)OCCO | CC(C)CC([O])=O + [CH2]CO | 378

carbamoyl: NC(=O)C1CCN(Cl)CC1 | NC(=O)[C]1CCN(Cl)CC1 + [H] | 388
methoxy: COC1CCN(Cl)CC1 | CO[C]1CCN(Cl)CC1 + [H] | 399
isopropyl: CC(C)C1CCN(Cl)CC1 | CC(C)[C]1CCN(Cl)CC1 + [H] | 408
fluoro: FC1CCN(Cl)CC1 | F[C]1CCN(Cl)CC1 + [H] | 417
H: ClN1CCCCC1 | ClN1CC[CH]CC1 + [H] | 416
carboxy: O=C(O)C1CCN(Cl)CC1 | O=C(O)[C]1CCN(Cl)CC1 + [H] | 382
acetoxy: CC(=O)OC1CCN(Cl)CC1 | CC(=O)O[C]1CCN(Cl)CC1 + [H] | 417
chloro: ClC1CCN(Cl)CC1 | Cl[C]1CCN(Cl)CC1 + [H] | 405